## Conformers (computed, gas phase, atoms numbered as in the SMILES, hydrogens last, ±0.4 kJ/mol)

### CC(=O)O[C@@H](N)Cc1ccc(Cl)cc1

{"conformer": "1", "shape": "C1-C2-O4-C5 -179°; C2-O4-C5-N6 159°; O4-C5-N6-H19 -61°; O4-C5-C7-C8 -62°; C5-C7-C8-C9 90°", "delta_e_kj_per_mol": 0.0}
{"conformer": "2", "shape": "C1-C2-O4-C5 -177°; C2-O4-C5-N6 -63°; O4-C5-N6-H19 64°; O4-C5-C7-C8 46°; C5-C7-C8-C9 78°", "delta_e_kj_per_mol": 2.9}
{"conformer": "3", "shape": "C1-C2-O4-C5 175°; C2-O4-C5-N6 133°; O4-C5-N6-H19 -64°; O4-C5-C7-C8 57°; C5-C7-C8-C9 82°", "delta_e_kj_per_mol": 3.0}
{"conformer": "4", "shape": "C1-C2-O4-C5 -179°; C2-O4-C5-N6 158°; O4-C5-N6-H19 56°; O4-C5-C7-C8 164°; C5-C7-C8-C9 -85°", "delta_e_kj_per_mol": 3.1}

### CC(=O)OCC(=O)CC(F)F

{"conformer": "1", "shape": "C1-C2-O4-C5 -175°; C2-O4-C5-C6 70°; O4-C5-C6-O7 11°; C5-C6-C8-C9 -156°; C6-C8-C9-F10 71°", "delta_e_kj_per_mol": 0.0}
{"conformer": "2", "shape": "C1-C2-O4-C5 -174°; C2-O4-C5-C6 73°; O4-C5-C6-O7 5°; C5-C6-C8-C9 -125°; C6-C8-C9-F10 67°", "delta_e_kj_per_mol": 0.4}
{"conformer": "3", "shape": "C1-C2-O4-C5 -178°; C2-O4-C5-C6 -72°; O4-C5-C6-O7 168°; C5-C6-C8-C9 -157°; C6-C8-C9-F10 -173°", "delta_e_kj_per_mol": 2.3}
{"conformer": "4", "shape": "C1-C2-O4-C5 175°; C2-O4-C5-C6 -69°; O4-C5-C6-O7 -9°; C5-C6-C8-C9 -87°; C6-C8-C9-F10 71°", "delta_e_kj_per_mol": 3.2}
{"conformer": "5", "shape": "C1-C2-O4-C5 -174°; C2-O4-C5-C6 77°; O4-C5-C6-O7 -5°; C5-C6-C8-C9 152°; C6-C8-C9-F10 170°", "delta_e_kj_per_mol": 3.9}

### C#C[C@@]1(OC)C[C@H](NC(C)=O)[C@@H](OCC)C1

{"conformer": "1", "shape": "C2-C3-O4-C5 54°; C6-C7-N8-C9 160°; C7-N8-C9-C10 174°; C7-C12-O13-C14 -82°; C12-O13-C14-C15 173°; hydrogen bond N8-H···O4 2.16 Å", "delta_e_kj_per_mol": 0.0}
{"conformer": "2", "shape": "C2-C3-O4-C5 -54°; C6-C7-N8-C9 164°; C7-N8-C9-C10 175°; C7-C12-O13-C14 -81°; C12-O13-C14-C15 -83°; hydrogen bond N8-H···O4 2.14 Å", "delta_e_kj_per_mol": 0.5}
{"conformer": "3", "shape": "C2-C3-O4-C5 -61°; C6-C7-N8-C9 -63°; C7-N8-C9-C10 179°; C7-C12-O13-C14 -164°; C12-O13-C14-C15 180°", "delta_e_kj_per_mol": 13.7}

### C#C[C@@]1(OC)C[C@H](NC(C)=O)[C@H](OCC)C1

{"conformer": "1", "shape": "C2-C3-O4-C5 52°; C6-C7-N8-C9 156°; C7-N8-C9-C10 173°; C7-C12-O13-C14 80°; C12-O13-C14-C15 -174°; hydrogen bond N8-H···O4 2.17 Å", "delta_e_kj_per_mol": 0.0}
{"conformer": "2", "shape": "C2-C3-O4-C5 61°; C6-C7-N8-C9 85°; C7-N8-C9-C10 -177°; C7-C12-O13-C14 169°; C12-O13-C14-C15 -179°", "delta_e_kj_per_mol": 3.8}
{"conformer": "3", "shape": "C2-C3-O4-C5 60°; C6-C7-N8-C9 71°; C7-N8-C9-C10 176°; C7-C12-O13-C14 76°; C12-O13-C14-C15 -179°", "delta_e_kj_per_mol": 7.8}
{"conformer": "4", "shape": "C2-C3-O4-C5 -55°; C6-C7-N8-C9 171°; C7-N8-C9-C10 170°; C7-C12-O13-C14 156°; C12-O13-C14-C15 -82°", "delta_e_kj_per_mol": 12.8}
{"conformer": "5", "shape": "C2-C3-O4-C5 61°; C6-C7-N8-C9 69°; C7-N8-C9-C10 178°; C7-C12-O13-C14 80°; C12-O13-C14-C15 81°", "delta_e_kj_per_mol": 13.3}

### C#C[C@]1(OC)C[C@H](NC(C)=O)[C@H](OCC)C1

{"conformer": "1", "shape": "C2-C3-O4-C5 -66°; C6-C7-N8-C9 79°; C7-N8-C9-C10 -177°; C7-C12-O13-C14 170°; C12-O13-C14-C15 -179°", "delta_e_kj_per_mol": 0.0}
{"conformer": "2", "shape": "C2-C3-O4-C5 52°; C6-C7-N8-C9 96°; C7-N8-C9-C10 180°; C7-C12-O13-C14 167°; C12-O13-C14-C15 180°", "delta_e_kj_per_mol": 5.8}
{"conformer": "3", "shape": "C2-C3-O4-C5 -60°; C6-C7-N8-C9 72°; C7-N8-C9-C10 -179°; C7-C12-O13-C14 87°; C12-O13-C14-C15 -176°", "delta_e_kj_per_mol": 6.0}
{"conformer": "4", "shape": "C2-C3-O4-C5 59°; C6-C7-N8-C9 72°; C7-N8-C9-C10 175°; C7-C12-O13-C14 76°; C12-O13-C14-C15 180°", "delta_e_kj_per_mol": 6.6}
{"conformer": "5", "shape": "C2-C3-O4-C5 -66°; C6-C7-N8-C9 81°; C7-N8-C9-C10 -179°; C7-C12-O13-C14 150°; C12-O13-C14-C15 71°", "delta_e_kj_per_mol": 6.8}

### O=Cc1ccc(OC(F)(F)F)s1

{"conformer": "1", "shape": "O1-C2-C3-C4 180°; C5-C6-O7-C8 1°; C6-O7-C8-F9 61°", "delta_e_kj_per_mol": 0.0}
{"conformer": "2", "shape": "O1-C2-C3-C4 -180°; C5-C6-O7-C8 178°; C6-O7-C8-F9 -179°", "delta_e_kj_per_mol": 4.1}
{"conformer": "3", "shape": "O1-C2-C3-C4 0°; C5-C6-O7-C8 83°; C6-O7-C8-F9 60°", "delta_e_kj_per_mol": 4.7}
{"conformer": "4", "shape": "O1-C2-C3-C4 0°; C5-C6-O7-C8 -1°; C6-O7-C8-F9 61°", "delta_e_kj_per_mol": 7.3}
{"conformer": "5", "shape": "O1-C2-C3-C4 0°; C5-C6-O7-C8 -179°; C6-O7-C8-F9 180°", "delta_e_kj_per_mol": 10.8}